# Calculated conformers of CC(=O)OCC(=O)Nc1cccc(C(C)(C)C)c1 (gas phase, atoms numbered as in the SMILES, hydrogens last, from a machine-learned potential, ±0.4 kJ/mol)

conformer  shape                                                                                                                          ΔE (kJ/mol)
1          C1-C2-O4-C5 178°; C2-O4-C5-C6 89°; O4-C5-C6-O7 112°; C5-C6-N8-C9 176°; C6-N8-C9-C10 -176°; hydrogen bond N8-H···O3 2.00 Å      0.0
2          C1-C2-O4-C5 -174°; C2-O4-C5-C6 -89°; O4-C5-C6-O7 -110°; C5-C6-N8-C9 -178°; C6-N8-C9-C10 -177°; hydrogen bond N8-H···O3 2.01 Å  0.2
3          C1-C2-O4-C5 180°; C2-O4-C5-C6 177°; O4-C5-C6-O7 179°; C5-C6-N8-C9 -179°; C6-N8-C9-C10 -180°                                    0.4
4          C1-C2-O4-C5 177°; C2-O4-C5-C6 89°; O4-C5-C6-O7 110°; C5-C6-N8-C9 176°; C6-N8-C9-C10 1°; hydrogen bond N8-H···O3 2.01 Å         1.0
5          C1-C2-O4-C5 180°; C2-O4-C5-C6 -179°; O4-C5-C6-O7 180°; C5-C6-N8-C9 180°; C6-N8-C9-C10 -180°                                    1.2